Conformers, calculated (gas phase, atoms numbered as in the SMILES, hydrogens last, ±0.4 kJ/mol)

**CC(=O)CCC(=O)/N=C\C(F)(F)F**

conformer	shape	relative energy (kJ/mol)
1	C1-C2-C4-C5 150°; C2-C4-C5-C6 -69°; C4-C5-C6-O7 4°; C5-C6-N8-C9 102°; N8-C9-C10-F11 105°	0.00
2	C1-C2-C4-C5 -179°; C2-C4-C5-C6 -176°; C4-C5-C6-O7 10°; C5-C6-N8-C9 104°; N8-C9-C10-F11 102°	3.01
3	C1-C2-C4-C5 -172°; C2-C4-C5-C6 80°; C4-C5-C6-O7 74°; C5-C6-N8-C9 111°; N8-C9-C10-F11 111°	4.18
4	C1-C2-C4-C5 174°; C2-C4-C5-C6 -81°; C4-C5-C6-O7 -143°; C5-C6-N8-C9 101°; N8-C9-C10-F11 -133°	6.46

**CC(=O)CCC(=O)/N=C/C(F)F**

conformer	shape	relative energy (kJ/mol)
1	C1-C2-C4-C5 179°; C2-C4-C5-C6 62°; C4-C5-C6-O7 37°; C5-C6-N8-C9 108°; N8-C9-C10-F11 -125°	0.00
2	C1-C2-C4-C5 179°; C2-C4-C5-C6 -61°; C4-C5-C6-O7 -36°; C5-C6-N8-C9 -107°; N8-C9-C10-F11 125°	0.01
3	C1-C2-C4-C5 179°; C2-C4-C5-C6 62°; C4-C5-C6-O7 37°; C5-C6-N8-C9 108°; N8-C9-C10-F11 19°	7.40
4	C1-C2-C4-C5 174°; C2-C4-C5-C6 59°; C4-C5-C6-O7 -153°; C5-C6-N8-C9 -123°; N8-C9-C10-F11 -18°	13.23

**CC(=O)CCC(=O)/N=C\C(N)=O**

conformer	shape	relative energy (kJ/mol)
1	C1-C2-C4-C5 -159°; C2-C4-C5-C6 65°; C4-C5-C6-O7 1°; C5-C6-N8-C9 98°; N8-C9-C10-N11 36°; hydrogen bond N11-H···O7 2.18 Å	0.00
2	C1-C2-C4-C5 173°; C2-C4-C5-C6 -62°; C4-C5-C6-O7 143°; C5-C6-N8-C9 114°; N8-C9-C10-N11 52°; hydrogen bond N11-H···O7 2.10 Å	2.91
3	C1-C2-C4-C5 155°; C2-C4-C5-C6 -68°; C4-C5-C6-O7 -1°; C5-C6-N8-C9 104°; N8-C9-C10-N11 31°; hydrogen bond N11-H···O7 2.10 Å	6.23